Bond dissociation enthalpies, computed (gas phase, 298.15 K, some bonds left out, machine-learned potential, ±0.5 kcal/mol)

**CC(=O)Nc1ccc(N(C)C)cn1**

bond: radicals formed | bond dissociation enthalpy (kcal/mol)
C-C: [CH3] + CN(C)c1ccc(N[C]=O)nc1 | 88.2
C-N: C[C]=O + CN(C)c1ccc([NH])nc1 | 82.5
C-N: CC([NH])=O + CN(C)c1cc[c]nc1 | 110.9
C-N: CC(=O)Nc1cc[c]cn1 + C[N]C | 94.8
C-N: C[N]c1ccc(NC(C)=O)nc1 + [CH3] | 67.8
C-H: [CH2]C(=O)Nc1ccc(N(C)C)cn1 + [H] | 97.7
N-H: CC(=O)[N]c1ccc(N(C)C)cn1 + [H] | 96.2
C-H: CC(=O)Nc1[c]cc(N(C)C)cn1 + [H] | 113.9
C-H: CC(=O)Nc1c[c]c(N(C)C)cn1 + [H] | 111.0
C-H: [CH2]N(C)c1ccc(NC(C)=O)nc1 + [H] | 90.4
C-H: CC(=O)Nc1ccc(N(C)C)[c]n1 + [H] | 105.5

**COOCC(=O)OCBr**

C-O: [CH3] + [O]OCC(=O)OCBr | 70.0
O-O: C[O] + [O]CC(=O)OCBr | 39.8
C-O: CO[O] + [CH2]C(=O)OCBr | 61.6
C-O: COOC[C]=O + [O]CBr | 94.9
C-Br: [CH2]OC(=O)COOC + [Br] | 67.1
C-H: COOCC(=O)O[CH]Br + [H] | 98.8

**C=Cc1nc(CO)co1**

C-C: [CH]=C + OCc1co[c]n1 | 125.6
C-C: C=Cc1n[c]co1 + [CH2]O | 107.4
C-O: [CH2]c1coc(C=C)n1 + [OH] | 82.6
C-H: [CH]=Cc1nc(CO)co1 + [H] | 113.0
C-H: C=[C]c1nc(CO)co1 + [H] | 107.9
C-H: C=Cc1nc([CH]O)co1 + [H] | 83.0
O-H: C=Cc1nc(C[O])co1 + [H] | 105.8
C-H: C=Cc1nc(CO)[c]o1 + [H] | 121.6

**Cc1ccc(CCCC=O)cc1**

C-C: [CH3] + O=CCCCc1cc[c]cc1 | 103.3
C-C: Cc1cc[c]cc1 + [CH2]CCC=O | 103.5
C-C: [CH2]c1ccc(C)cc1 + [CH2]CC=O | 77.5
C-C: [CH2]Cc1ccc(C)cc1 + [CH2]C=O | 83.8
C-C: [CH2]CCc1ccc(C)cc1 + [CH]=O | 84.4
C-H: [CH2]c1ccc(CCCC=O)cc1 + [H] | 89.3
C-H: Cc1[c]cc(CCCC=O)cc1 + [H] | 112.3
C-H: Cc1c[c]c(CCCC=O)cc1 + [H] | 112.2
C-H: Cc1ccc([CH]CCC=O)cc1 + [H] | 88.4
C-H: Cc1ccc(C[CH]CC=O)cc1 + [H] | 99.1
C-H: Cc1ccc(CC[CH]C=O)cc1 + [H] | 91.0
C-H: Cc1ccc(CCC[C]=O)cc1 + [H] | 89.2

**C=CN1CCN(N(C)C)CC1**

C-N: [CH]=C + CN(C)N1CC[N]CC1 | 97.5
N-N: C=CN1CC[N]CC1 + C[N]C | 58.2
C-N: C=CN1CCN([N]C)CC1 + [CH3] | 64.2
C-H: [CH]=CN1CCN(N(C)C)CC1 + [H] | 112.4
C-H: C=[C]N1CCN(N(C)C)CC1 + [H] | 107.2
C-H: C=CN1[CH]CN(N(C)C)CC1 + [H] | 92.5
C-H: C=CN1C[CH]N(N(C)C)CC1 + [H] | 93.2
C-H: [CH2]N(C)N1CCN(C=C)CC1 + [H] | 92.7

**NCC1CCCC1Cl**

C-N: [NH2] + [CH2]C1CCCC1Cl | 86.6
C-C: [CH2]N + ClC1[CH]CCC1 | 78.8
C-Cl: NCC1[CH]CCC1 + [Cl] | 84.4
N-H: [NH]CC1CCCC1Cl + [H] | 99.8
C-H: N[CH]C1CCCC1Cl + [H] | 93.1
C-H: NC[C]1CCCC1Cl + [H] | 93.9
C-H: NCC1[CH]CCC1Cl + [H] | 97.1
C-H: NCC1C[CH]CC1Cl + [H] | 96.9
C-H: NCC1CC[CH]C1Cl + [H] | 95.7
C-H: NCC1CCC[C]1Cl + [H] | 95.7

**CCC(=O)CCN**

C-C: [CH3] + [CH2]C(=O)CCN | 84.6
C-C: [CH2]C + NCC[C]=O | 84.3
C-C: CC[C]=O + [CH2]CN | 85.5
C-C: [CH2]C(=O)CC + [CH2]N | 78.3
C-N: [CH2]CC(=O)CC + [NH2] | 86.9
C-H: [CH2]CC(=O)CCN + [H] | 101.7
C-H: C[CH]C(=O)CCN + [H] | 91.4
C-H: CCC(=O)[CH]CN + [H] | 93.7
C-H: CCC(=O)C[CH]N + [H] | 92.0
N-H: CCC(=O)CC[NH] + [H] | 100.9

**CC(C)(S)CCc1ccccc1**

C-C: [CH3] + C[C](S)CCc1ccccc1 | 83.0
C-S: C[C](C)CCc1ccccc1 + [SH] | 72.4
C-C: C[C](C)S + [CH2]Cc1ccccc1 | 83.2
C-C: [CH2]C(C)(C)S + [CH2]c1ccccc1 | 76.0
C-C: [CH2]CC(C)(C)S + [c]1ccccc1 | 102.4
C-H: [CH2]C(C)(S)CCc1ccccc1 + [H] | 100.8
S-H: CC(C)([S])CCc1ccccc1 + [H] | 87.7
C-H: CC(C)(S)[CH]Cc1ccccc1 + [H] | 97.8
C-H: CC(C)(S)C[CH]c1ccccc1 + [H] | 87.2
C-H: CC(C)(S)CCc1[c]cccc1 + [H] | 112.6
C-H: CC(C)(S)CCc1c[c]ccc1 + [H] | 112.4
C-H: CC(C)(S)CCc1cc[c]cc1 + [H] | 112.9